Electron affinities of radicals (calculated, gas phase, 298.15 K, ±0.5 kcal/mol)

radical,anion,electron affinity (kcal/mol)
[O]CC1CC1,[O-]CC1CC1,43.0
[O]CC1CC1S,[O-]CC1CC1S,49.6
OCC1CC1[S],OCC1CC1[S-],54.3
[O]CCC1CC1C(F)F,[O-]CCC1CC1C(F)F,50.6
[C]#CC1CCC(F)CC1,[C-]#CC1CCC(F)CC1,71.2
C=CC1CCC([O])CC1,C=CC1CCC([O-])CC1,47.5
CC1CC[C](C#N)CC1,CC1CC[C-](C#N)CC1,29.8